## Calculated proton affinities (isolated molecules, 298.15 K, machine-learned potential, ±0.4 kcal/mol)

### dihydroxyborylcyclopropane (OB(O)C1CC1)

ion formed,atom,proton affinity (kcal/mol)
OB([OH2+])C1CC1,O,183.3

### OB(O)C1CC1CCl

ion formed,atom,proton affinity (kcal/mol)
OB([OH2+])C1CC1CCl,O,190.2